# Geometry and vibrations, calculated (isolated molecules, Å, at the energy minimum)

## CC(=O)OCC(=O)/C=C(\O)C(C)C, C9H14O4

Harmonic vibrations (cm^-1): 24, 38, 58, 71, 94, 118, 136, 148, 219, 244, 257, 280, 288, 307, 341, 373, 435, 455, 564, 596, 619, 668, 734, 753, 784, 840, 862, 931, 936, 941, 971, 981, 1007, 1043, 1071, 1100, 1112, 1134, 1162, 1191, 1235, 1276, 1305, 1345, 1360, 1387, 1401, 1409, 1415, 1430, 1464, 1479, 1482, 1488, 1495, 1500, 1509, 1522, 1661, 1699, 1812, 3042, 3044, 3062, 3067, 3070, 3120, 3123, 3127, 3129, 3133, 3145, 3183, 3215, 3237
Zero-point energy: 6.091 eV
Entropy at 298.15 K (vibrations below 60 cm^-1 counted as 60): 506.2 J/(mol K)
Rotational constants (GHz): 2.240, 0.314, 0.311

27
CC(=O)OCC(=O)/C=C(\O)C(C)C
C -0.0614 0.2593 -1.0150
H 0.0434 1.9221 4.4651
H -0.4600 2.6225 2.9229
H 1.0346 -0.4089 4.5518
H 1.5605 0.9787 0.2663
C 0.5583 0.5796 0.2443
H -1.5935 -0.2936 0.5072
O 0.6437 -1.9783 -2.9133
C -0.1047 0.3660 1.4152
H -0.7186 -2.6226 -5.0015
C -0.3895 1.6962 3.4916
H -1.3956 1.3091 3.6431
C 0.0329 -1.2118 -3.6089
O -1.1991 -0.2080 -1.1096
H 1.7191 0.0562 -2.1829
H -0.3974 -1.0581 3.7452
H -1.8871 -1.3982 -4.4601
C 0.7482 0.5441 -2.2666
H -0.6403 -0.9466 -5.6163
H 0.8915 1.6189 -2.3616
C 0.5876 -0.6240 3.5824
H 1.2069 -1.3608 3.0726
O 0.0683 0.1304 -3.4347
O -1.3315 -0.1344 1.4493
H 1.4676 1.0753 2.6040
C -0.8548 -1.5757 -4.7565
C 0.4708 0.6626 2.7658

## CC(=O)OCC(=O)/C=C(/O)CC#N, C8H9NO4

Harmonic vibrations (cm^-1): 20, 36, 56, 75, 93, 116, 123, 174, 181, 255, 305, 332, 345, 378, 447, 458, 472, 534, 563, 598, 621, 667, 766, 838, 840, 862, 934, 952, 980, 1006, 1040, 1071, 1092, 1149, 1224, 1260, 1272, 1304, 1317, 1328, 1395, 1412, 1432, 1445, 1465, 1482, 1488, 1679, 1753, 1812, 2296, 3065, 3068, 3088, 3123, 3126, 3145, 3184, 3194, 3744
Zero-point energy: 4.493 eV
Entropy at 298.15 K (vibrations below 60 cm^-1 counted as 60): 494.2 J/(mol K)
Rotational constants (GHz): 2.084, 0.329, 0.305

22
CC(=O)OCC(=O)/C=C(/O)CC#N
O 1.7874 1.4880 1.1268
H 1.6917 1.8435 -0.8517
H 2.3424 0.2437 -0.4347
C -3.4900 -1.6224 -1.6671
H 0.9783 1.4541 3.6829
C -0.0547 -0.1688 -1.6674
C -2.3637 -0.9427 -1.0335
C 0.2069 0.3833 -0.3434
C 1.9852 1.1220 3.4362
H -2.2107 -1.6642 -3.3674
O 2.0836 -0.6379 1.7933
C 1.9641 0.5269 2.0644
H -2.0330 -1.5034 -0.1606
H -2.6787 0.0285 -0.6567
H 0.7175 -0.1065 -2.4217
O -0.5891 0.3866 0.5782
H 2.3110 0.3747 4.1503
H 2.6395 1.9895 3.4615
N -4.3217 -2.1641 -2.2606
O -1.3466 -1.2510 -3.2474
C 1.5914 0.9922 -0.1804
C -1.2106 -0.7720 -2.0012

## CC(=O)OCC(=O)/C=C(/O)CN, C7H11NO4

Harmonic vibrations (cm^-1): 21, 35, 60, 82, 99, 121, 151, 171, 229, 266, 304, 330, 351, 405, 455, 504, 567, 597, 632, 676, 762, 812, 822, 862, 890, 901, 906, 954, 1006, 1040, 1070, 1078, 1098, 1146, 1173, 1274, 1291, 1303, 1332, 1348, 1365, 1401, 1412, 1459, 1467, 1482, 1488, 1494, 1666, 1668, 1745, 1809, 3066, 3068, 3089, 3126, 3132, 3145, 3181, 3190, 3412, 3556, 3640
Zero-point energy: 5.033 eV
Entropy at 298.15 K (vibrations below 60 cm^-1 counted as 60): 480.8 J/(mol K)
Rotational constants (GHz): 2.278, 0.402, 0.373

23
CC(=O)OCC(=O)/C=C(/O)CN
H 0.3340 -4.7429 -1.0606
H 1.8895 1.6489 0.4998
O -0.6496 -0.4715 0.3933
C -1.5079 2.0840 -0.2621
H -2.5063 3.3041 -1.5947
H 2.4297 -0.8388 0.1007
O 1.1726 -2.3232 -1.3325
C 0.9370 -2.8642 -0.2847
H 2.0325 -0.7122 1.8289
H 0.8125 -4.7761 0.6617
C 0.3067 -4.2110 -0.1164
C -0.0309 2.3184 0.0036
H -1.9660 1.6720 0.6337
H -2.8792 3.6117 -0.0393
C 0.8568 1.3628 0.3543
C 1.6418 -0.9610 0.8437
O 1.2173 -2.3090 0.9148
H -0.4617 4.0538 -0.4135
H -0.7277 -4.0655 0.1909
N -2.1304 3.3511 -0.6608
O 0.3582 3.5826 -0.1434
H -1.6117 1.3156 -1.0243
C 0.4828 -0.0296 0.5069

## CC(=O)OCC(=O)/C=C(\O)CO, C7H10O5

Harmonic vibrations (cm^-1): 24, 47, 50, 85, 90, 127, 145, 168, 258, 288, 301, 312, 384, 461, 520, 524, 558, 604, 615, 654, 688, 812, 862, 937, 944, 950, 992, 1004, 1044, 1073, 1107, 1118, 1171, 1218, 1252, 1285, 1307, 1364, 1383, 1405, 1412, 1420, 1460, 1478, 1480, 1488, 1490, 1652, 1693, 1809, 3039, 3066, 3089, 3102, 3140, 3151, 3183, 3201, 3258, 3840
Zero-point energy: 4.686 eV
Entropy at 298.15 K (vibrations below 60 cm^-1 counted as 60): 477.5 J/(mol K)
Rotational constants (GHz): 1.244, 0.613, 0.453

22
CC(=O)OCC(=O)/C=C(\O)CO
O -0.4345 -2.2886 -1.9644
H -2.0457 -1.3586 -2.9050
H -1.3520 1.9000 -2.0667
H 2.0270 -0.9698 3.4620
H 1.5689 2.5136 0.7527
C -0.9864 -1.2108 -2.6812
O -0.6376 2.5944 -0.7445
H -0.4593 -1.1584 -3.6333
C -0.8441 0.1137 -1.9898
H 1.6643 -1.8564 1.9908
C 0.7424 1.8518 0.9988
C -0.1098 0.3055 -0.8618
H -0.9863 -2.4518 -1.1970
C 1.2191 -1.2963 2.8108
O 1.3343 0.6797 1.5513
H 0.5247 -1.9209 3.3603
O -1.5173 1.0768 -2.5966
O -0.6676 0.1543 2.4281
H 0.4343 -0.5225 -0.4434
C -0.0604 1.6108 -0.2633
H 0.0900 2.3351 1.7225
C 0.4962 -0.1015 2.2698

## CC(=O)OCC(=O)/C=C(\O)Cc1ccccc1, C13H14O4

Harmonic vibrations (cm^-1): 19, 28, 37, 46, 62, 76, 96, 118, 160, 166, 232, 302, 315, 330, 337, 385, 410, 447, 464, 522, 554, 599, 614, 620, 629, 665, 712, 759, 781, 790, 849, 859, 861, 919, 924, 940, 941, 971, 989, 1007, 1008, 1020, 1044, 1050, 1071, 1101, 1115, 1163, 1173, 1200, 1204, 1222, 1233, 1276, 1304, 1333, 1334, 1363, 1388, 1410, 1426, 1463, 1470, 1475, 1482, 1488, 1489, 1536, 1634, 1654, 1662, 1703, 1812, 3045, 3067, 3069, 3087, 3127, 3144, 3172, 3174, 3183, 3188, 3198, 3209, 3223, 3252
Zero-point energy: 6.756 eV
Entropy at 298.15 K (vibrations below 60 cm^-1 counted as 60): 547.2 J/(mol K)
Rotational constants (GHz): 0.934, 0.204, 0.186

31
CC(=O)OCC(=O)/C=C(\O)Cc1ccccc1
H -2.8135 -4.2049 2.0706
C -2.3834 -3.2181 2.1660
H 2.7258 1.6830 -5.3415
C -3.1700 -2.0901 1.9584
H 2.8920 2.9547 -4.1373
C -0.0859 1.2364 1.2457
H 0.9935 -0.6218 -2.1712
O 0.4195 2.4544 1.3879
H -3.2293 0.0551 1.9226
H 0.5535 -1.6875 2.8875
H -1.4094 1.4328 2.8606
C -2.6151 -0.8214 2.0849
O 1.0395 2.2991 -1.0971
H -0.4756 -0.4268 0.0018
C 0.5435 1.1706 -1.0988
C -0.4913 -1.7998 2.6273
C -1.0421 -3.0703 2.5017
H 4.2194 1.7951 -4.3680
O 1.1909 1.0133 -3.4311
C -0.0595 0.5664 0.0627
C 2.5395 1.0445 -3.3149
C 0.5341 0.3460 -2.3721
H 0.7828 2.7091 0.5028
C -0.6670 0.7067 2.5232
H 0.1338 0.7215 3.2654
O 3.1377 0.4385 -2.4667
C 3.1430 1.9204 -4.3663
H -0.4257 -3.9425 2.6684
H -4.2145 -2.1974 1.7022
C -1.2714 -0.6634 2.4197
H -0.4947 0.1966 -2.6945

## CC(=O)OCC(=O)/C=C(\O)Cl, C6H7ClO4

Harmonic vibrations (cm^-1): 26, 56, 71, 95, 117, 168, 171, 278, 300, 342, 379, 441, 475, 550, 600, 643, 664, 746, 770, 838, 862, 948, 971, 1005, 1044, 1072, 1112, 1139, 1194, 1272, 1306, 1382, 1401, 1412, 1460, 1468, 1481, 1487, 1629, 1699, 1814, 3025, 3068, 3069, 3127, 3145, 3185, 3245
Zero-point energy: 3.518 eV
Entropy at 298.15 K (vibrations below 60 cm^-1 counted as 60): 448.6 J/(mol K)
Rotational constants (GHz): 2.957, 0.381, 0.368

18
CC(=O)OCC(=O)/C=C(\O)Cl
C -1.6691 1.0567 -0.5315
C 2.9416 -0.8517 1.0097
Cl 4.6237 -1.1390 0.8738
O 2.5363 -0.6642 2.2378
H 2.5457 -0.9844 -1.0661
C -3.0724 1.3084 -0.0813
O -0.7968 1.8759 -0.6392
C -0.1458 -0.5940 -1.1202
O -1.4829 -0.2554 -0.8183
H -3.2263 2.3739 0.0411
H -3.2325 0.7969 0.8657
C 2.1358 -0.8286 -0.0830
O 0.2330 -0.3895 1.2291
H -0.1697 -1.6039 -1.5260
H 0.2762 0.0837 -1.8621
H 1.5487 -0.5040 2.1580
H -3.7754 0.9007 -0.8037
C 0.7299 -0.5815 0.1161